Electron affinities of radicals, calculated (gas phase, 298.15 K, machine-learned potential, ±1.9 kJ/mol):

radical: anion, electron affinity (kJ/mol)
CP(C)[CH]S(=O)(=O)O: CP(C)[CH-]S(=O)(=O)O, 243.6
CP(C)CS([O])(=O)=O: CP(C)CS(=O)(=O)[O-], 449.9
[C]#CCC(C)C=O: [C-]#CCC(C)C=O, 311.1
C#CC[C](C)C=O: C#CC[C-](C)C=O, 176.6
[O]C=CC=CC=O: O=CC=CC=C[O-], 277.1
C=CC[C](C=O)CSC: C=CC[C-](C=O)CSC, 202.3
CN(C)CC([O])CF: CN(C)CC([O-])CF, 223.0
CC([S])CCCN: CC([S-])CCCN, 212.9
[O]B(O)n1cccc1: [O-]B(O)n1cccc1, 361.7
[CH2]C(=O)CCC(C)F: [CH2-]C(=O)CCC(C)F, 196.4
CC(=O)[CH]CC(C)F: CC(=O)[CH-]CC(C)F, 192.4
CN(C)C(=O)[CH]CN: CN(C)C(=O)[CH-]CN, 162.2
CN(C)C(=O)CC[NH]: CN(C)C(=O)CC[NH-], 106.4